## Conformers (calculated, gas phase, atoms numbered as in the SMILES, hydrogens last, ±0.4 kJ/mol)

### CC(C)c1cc(N)[nH]n1

conformer: shape, relative energy (kJ/mol)
1: C1-C2-C4-C5 -59°; C5-C6-N7-H18 120°, 0.0
2: C1-C2-C4-C5 125°; C5-C6-N7-H18 -7°, 1.9

### CC(C)c1cc([N+](=O)[O-])[nH]n1

1: C1-C2-C4-C5 61°; C5-C6-N7-O8 -180°, 0.0
2: C1-C2-C4-C5 -118°; C5-C6-N7-O8 0°, 1.2

### CC(C)c1cc([SiH3])n[nH]1

1: C1-C2-C4-C5 -62°, 0.0
2: C1-C2-C4-C5 -118°, 0.2